Reaction energies (computed, gas phase, 298.15 K, ±0.6 kcal/mol):

reaction                                   type                                heat of reaction (kcal/mol)  ΔG (kcal/mol)
C=CCOCC=CCC + C → C=CCOC + CC=CCC          exchange of groups with methane     4.5                          2.0
C=CCOCC=CCC + ClCl → C=CC(Cl)OCC=CCC + Cl  chlorination of a saturated carbon  -34.5                        -33.4